Calculated forces (±0.00018 hartree/bohr), one bond to hydrogen stretched or pressed. Atoms in the order of the SMILES, hydrogens last

| molecule | bond | relaxed length (bohr) | length (bohr) | force on H, away from its neighbour (hartree/bohr) | energy above the relaxed shape (hartree) |
| --- | --- | --- | --- | --- | --- |
| CC(=O)C[C@@H](C#N)CCF | C5–H16 | 2.061 | 1.815 | 0.1221 | 0.0132 |
| CS/C=C\[C@@H]1C[C@H]1Br | C1–H10 | 2.054 | 2.259 | -0.0518 | 0.0060 |
| C=C[C@@H](N/C=C\CN)P(C)C | C6–H18 | 2.039 | 1.795 | 0.1303 | 0.0140 |